Interaction energies (computed, gas phase, molecules kept rigid in the shapes that they have in contact, zero with the same shapes far apart, ±0.4 kJ/mol)

N#C[C@@H]1C=N1 and F (hydrogen fluoride), N···H:

distance (Å)	energy (kJ/mol)
1.42	-9.5
1.62	-31.0
1.82	-35.5
2.02	-33.2
2.22	-28.8
2.52	-22.0
2.82	-16.7
3.32	-10.7
3.82	-7.2
4.82	-3.7
5.82	-2.2
7.82	-1.1

C/N=C/N and c1ccsc1 (thiophene), N···C:

distance (Å)	energy (kJ/mol)
2.98	-10.7
3.18	-17.5
3.38	-19.1
3.58	-18.1
3.78	-16.0
4.08	-12.5
4.38	-9.4
4.88	-5.6
5.38	-3.4
6.38	-1.4
7.38	-0.7
9.38	-0.2

COC (dimethyl ether) and Cc1ccccc1 (toluene), C···C:

distance (Å)	energy (kJ/mol)
3.02	-6.8
3.22	-14.8
3.42	-16.6
3.62	-15.6
3.82	-13.6
4.12	-10.3
4.42	-7.5
4.92	-4.3
5.42	-2.5
6.42	-1.0
7.42	-0.4
9.42	-0.1

CC(N)N and CBr (bromomethane), H···Br:

distance (Å)	energy (kJ/mol)
2.47	-10.8
2.67	-17.9
2.87	-19.5
3.07	-18.6
3.27	-16.5
3.57	-12.9
3.87	-9.8
4.37	-6.1
4.87	-3.8
5.87	-1.6
6.87	-0.8
8.87	-0.3

C[S@@](=O)C=O and CC=O (acetaldehyde), C···O:

distance (Å)	energy (kJ/mol)
2.47	-16.6
2.67	-26.0
2.87	-28.3
3.07	-27.1
3.27	-24.5
3.57	-19.9
3.87	-15.7
4.37	-10.4
4.87	-6.9
5.87	-3.4
6.87	-1.8
8.87	-0.7

C[C@@H](F)B(O)O and CNC (dimethylamine), H···N:

distance (Å)	energy (kJ/mol)
1.43	-17.5
1.63	-42.9
1.83	-48.3
2.03	-45.3
2.23	-39.4
2.53	-30.1
2.83	-22.4
3.33	-13.7
3.83	-8.7
4.83	-4.0
5.83	-2.1
7.83	-0.8